Bonds broken and formed (computed, isolated molecules, 298.15 K, bond dissociation enthalpies in kJ/mol, ±3 kJ/mol)

OCc1ccc2cc(C3CC3)oc2c1 + hydrogen bromide (Br) -> OCBr + c1ccc2oc(C3CC3)cc2c1: ΔH 25 kJ/mol
  broken: C-C in OCc1ccc2cc(C3CC3)oc2c1 420, Br-H in hydrogen bromide (Br) 365
  formed: C-Br in OCBr 287, C-H in c1ccc2oc(C3CC3)cc2c1 473

OCc1ccc2cc(Cc3ccccc3)oc2c1 + chloromethane (CCl) -> Cc1cc2ccc(CO)cc2o1 + chloromethylbenzene (ClCc1ccccc1): ΔH -3 kJ/mol
  broken: C-C in OCc1ccc2cc(Cc3ccccc3)oc2c1 422, C-Cl in chloromethane (CCl) 350
  formed: C-C in Cc1cc2ccc(CO)cc2o1 475, C-Cl in chloromethylbenzene (ClCc1ccccc1) 300